Calculated bond lengths and angles of CCC(C)(C)C[Si](C)(C)n1nncc1S(=O)(=O)c1ccccn1 (gas phase, atoms numbered as in the SMILES, hydrogens last):

{"bond": "C1-C2", "length_angstrom": 1.523}
{"bond": "C2-C3", "length_angstrom": 1.539}
{"bond": "C3-C4", "length_angstrom": 1.528}
{"bond": "C3-C5", "length_angstrom": 1.530}
{"bond": "C3-C6", "length_angstrom": 1.542}
{"bond": "C6-Si7", "length_angstrom": 1.863}
{"bond": "Si7-C8", "length_angstrom": 1.859}
{"bond": "Si7-C9", "length_angstrom": 1.853}
{"bond": "Si7-N10", "length_angstrom": 1.817}
{"bond": "N10:N11", "length_angstrom": 1.355}
{"bond": "N11:N12", "length_angstrom": 1.304}
{"bond": "N12:C13", "length_angstrom": 1.353}
{"bond": "C13:C14", "length_angstrom": 1.372}
{"bond": "C14-S15", "length_angstrom": 1.737}
{"bond": "S15=O16", "length_angstrom": 1.435}
{"bond": "S15=O17", "length_angstrom": 1.428}
{"bond": "S15-C18", "length_angstrom": 1.783}
{"bond": "C18:C19", "length_angstrom": 1.387}
{"bond": "C19:C20", "length_angstrom": 1.389}
{"bond": "C20:C21", "length_angstrom": 1.388}
{"bond": "C21:C22", "length_angstrom": 1.392}
{"bond": "C22:N23", "length_angstrom": 1.334}
{"bond": "C14:N10", "length_angstrom": 1.361}
{"bond": "N23:C18", "length_angstrom": 1.327}
{"bond": "C1-H24", "length_angstrom": 1.089}
{"bond": "C1-H25", "length_angstrom": 1.089}
{"bond": "C1-H26", "length_angstrom": 1.089}
{"bond": "C2-H27", "length_angstrom": 1.094}
{"bond": "C2-H28", "length_angstrom": 1.094}
{"bond": "C4-H29", "length_angstrom": 1.091}
{"bond": "C4-H30", "length_angstrom": 1.091}
{"bond": "C4-H31", "length_angstrom": 1.092}
{"bond": "C5-H32", "length_angstrom": 1.090}
{"bond": "C5-H33", "length_angstrom": 1.090}
{"bond": "C5-H34", "length_angstrom": 1.092}
{"bond": "C6-H35", "length_angstrom": 1.100}
{"bond": "C6-H36", "length_angstrom": 1.093}
{"bond": "C8-H37", "length_angstrom": 1.092}
{"bond": "C8-H38", "length_angstrom": 1.087}
{"bond": "C8-H39", "length_angstrom": 1.091}
{"bond": "C9-H40", "length_angstrom": 1.086}
{"bond": "C9-H41", "length_angstrom": 1.092}
{"bond": "C9-H42", "length_angstrom": 1.090}
{"bond": "C13-H43", "length_angstrom": 1.074}
{"bond": "C19-H44", "length_angstrom": 1.080}
{"bond": "C20-H45", "length_angstrom": 1.080}
{"bond": "C21-H46", "length_angstrom": 1.080}
{"bond": "C22-H47", "length_angstrom": 1.081}

{"angle": "C1-C2-C3", "value_degrees": 116.0}
{"angle": "C2-C3-C4", "value_degrees": 107.6}
{"angle": "C2-C3-C5", "value_degrees": 109.7}
{"angle": "C2-C3-C6", "value_degrees": 109.0}
{"angle": "C4-C3-C5", "value_degrees": 108.8}
{"angle": "C4-C3-C6", "value_degrees": 110.9}
{"angle": "C5-C3-C6", "value_degrees": 110.8}
{"angle": "C3-C6-Si7", "value_degrees": 122.6}
{"angle": "C6-Si7-C8", "value_degrees": 109.5}
{"angle": "C6-Si7-C9", "value_degrees": 115.6}
{"angle": "C6-Si7-N10", "value_degrees": 110.2}
{"angle": "C8-Si7-C9", "value_degrees": 108.7}
{"angle": "C8-Si7-N10", "value_degrees": 107.9}
{"angle": "C9-Si7-N10", "value_degrees": 104.5}